# Acidities (computed, gas phase, 298.15 K, from a machine-learned potential, ±2 kJ/mol)

## C#CCOC(=O)CC(F)(F)F

ion formed: atom | deprotonation enthalpy (kJ/mol)
C#CCOC(=O)[CH-]C(F)(F)F: C | 1453
[C-]#CCOC(=O)CC(F)(F)F: C | 1526

## C#CCOC(=O)CC(N)=O

C#CCOC(=O)[CH-]C(N)=O: C | 1426
C#CCOC(=O)CC([NH-])=O: N | 1483
[C-]#CCOC(=O)CC(N)=O: C | 1532

## C#CCOC(=O)CC1CC1

C#CCOC(=O)[CH-]C1CC1: C | 1528
[C-]#CCOC(=O)CC1CC1: C | 1554